## Computed enthalpies of isomers (gas phase, 298.15 K)

### C6H6ClF3O3 (±0.2 kcal/mol)

{"isomer": "O=C(/C=C\\OC(F)(F)F)OCCCl", "delta_h_relative_to_the_lowest_isomer_listed_kcal_per_mol": 3.0}
{"isomer": "O=C(/C=C/OC(F)(F)F)OCCCl", "delta_h_relative_to_the_lowest_isomer_listed_kcal_per_mol": 0.0}

### C6H6F3NO4 (±0.2 kcal/mol)

{"isomer": "CO[C@@H]1C(=O)NC(=O)[C@@H]1OC(F)(F)F", "delta_h_relative_to_the_lowest_isomer_listed_kcal_per_mol": 2.2}
{"isomer": "CO[C@@H]1C(=O)NC(=O)[C@H]1OC(F)(F)F", "delta_h_relative_to_the_lowest_isomer_listed_kcal_per_mol": 0.0}

### C13H18N4O4S2 (±0.3 kcal/mol)

{"isomer": "CN(C)[C@@H]1O[C@H](NN)SC[C@H]1S(=O)(=O)c1cccc2oncc12", "delta_h_relative_to_the_lowest_isomer_listed_kcal_per_mol": 0.0}
{"isomer": "CN(C)[C@@H]1O[C@H](NN)SC[C@@H]1S(=O)(=O)c1cccc2oncc12", "delta_h_relative_to_the_lowest_isomer_listed_kcal_per_mol": 6.1}
{"isomer": "CN(C)[C@@H]1O[C@@H](NN)SC[C@H]1S(=O)(=O)c1cccc2oncc12", "delta_h_relative_to_the_lowest_isomer_listed_kcal_per_mol": 2.8}
{"isomer": "CN(C)[C@@H]1O[C@@H](NN)SC[C@@H]1S(=O)(=O)c1cccc2oncc12", "delta_h_relative_to_the_lowest_isomer_listed_kcal_per_mol": 4.6}

### C6H7NO2 (±0.19 kcal/mol)

{"isomer": "N#C[C@@H](C=O)C[C@H]1CO1", "delta_h_relative_to_the_lowest_isomer_listed_kcal_per_mol": 0.2}
{"isomer": "N#C[C@@H](C=O)C[C@@H]1CO1", "delta_h_relative_to_the_lowest_isomer_listed_kcal_per_mol": 0.0}

### C13H17NO (±0.2 kcal/mol)

{"isomer": "CC(C)/C=C\\[C@@H](C=O)c1ccc(N)cc1", "delta_h_relative_to_the_lowest_isomer_listed_kcal_per_mol": 0.7}
{"isomer": "CC(C)/C=C/[C@@H](C=O)c1ccc(N)cc1", "delta_h_relative_to_the_lowest_isomer_listed_kcal_per_mol": 0.0}

### C6H6N2O3 (±0.5 kcal/mol)

{"isomer": "COc1cc([N+](=O)[O-])ccn1", "delta_h_relative_to_the_lowest_isomer_listed_kcal_per_mol": 1.4}
{"isomer": "O=[N+]([O-])c1ccnc(CO)c1", "delta_h_relative_to_the_lowest_isomer_listed_kcal_per_mol": 0.0}

### C7H16N2OS (±0.5 kcal/mol)

{"isomer": "CN(C)/C=C/N(C)C[S@@](C)=O", "delta_h_relative_to_the_lowest_isomer_listed_kcal_per_mol": 72.4}
{"isomer": "CS[C@@H]1CN(N(C)C)CCO1", "delta_h_relative_to_the_lowest_isomer_listed_kcal_per_mol": 66.4}
{"isomer": "CC(C)(C)[C@@H](N)C(=O)NCS", "delta_h_relative_to_the_lowest_isomer_listed_kcal_per_mol": 6.3}
{"isomer": "CSN1CCO[C@@H](N(C)C)C1", "delta_h_relative_to_the_lowest_isomer_listed_kcal_per_mol": 53.1}
{"isomer": "CN(C)COC(=S)CN(C)C", "delta_h_relative_to_the_lowest_isomer_listed_kcal_per_mol": 52.8}
{"isomer": "CN(C)[C@@H]1CCS[C@H](N)[C@H]1O", "delta_h_relative_to_the_lowest_isomer_listed_kcal_per_mol": 30.0}
{"isomer": "CC[C@@H](CSC)C(=O)NCN", "delta_h_relative_to_the_lowest_isomer_listed_kcal_per_mol": 11.0}
{"isomer": "COCNC(=S)NC(C)(C)C", "delta_h_relative_to_the_lowest_isomer_listed_kcal_per_mol": 22.2}
{"isomer": "CC(C)(C)CNC(=O)NCS", "delta_h_relative_to_the_lowest_isomer_listed_kcal_per_mol": 0.0}
{"isomer": "CC(C)(C)CNC(=O)[C@@H](N)S", "delta_h_relative_to_the_lowest_isomer_listed_kcal_per_mol": 4.6}
{"isomer": "CN[C@@H]1SCN(C)C[C@@H]1OC", "delta_h_relative_to_the_lowest_isomer_listed_kcal_per_mol": 49.4}
{"isomer": "CSCN(C)C(=O)CN(C)C", "delta_h_relative_to_the_lowest_isomer_listed_kcal_per_mol": 31.9}

### C11H12O (±0.2 kcal/mol)

{"isomer": "CC#C/C=C/C=C\\C=C\\C(C)=O", "delta_h_relative_to_the_lowest_isomer_listed_kcal_per_mol": 1.6}
{"isomer": "CC#C/C=C/C=C/C=C/C(C)=O", "delta_h_relative_to_the_lowest_isomer_listed_kcal_per_mol": 0.0}
{"isomer": "CC#C/C=C/C=C/C=C\\C(C)=O", "delta_h_relative_to_the_lowest_isomer_listed_kcal_per_mol": 1.7}
{"isomer": "CC#C/C=C/C=C\\C=C/C(C)=O", "delta_h_relative_to_the_lowest_isomer_listed_kcal_per_mol": 3.9}